Calculated deprotonation enthalpies (gas phase, 298.15 K, ±0.02 eV):

ON=C(CS)C1CC1:

ion formed        atom  deprotonation enthalpy (eV)
ON=C(C[S-])C1CC1  S     15.043

CS(=O)(=O)NC(CO)C(=O)O:

ion formed                   atom  deprotonation enthalpy (eV)
CS(=O)(=O)NC(CO)C(=O)[O-]    O     13.889
CS(=O)(=O)[N-]C(CO)C(=O)O    N     14.042
CS(=O)(=O)N[C-](CO)C(=O)O    C     14.845
[CH2-]S(=O)(=O)NC(CO)C(=O)O  C     15.017